Relaxed molecules: computed positions (Å); atoms in the order of the SMILES, hydrogens last

## CC(=O)CC1=C[C@H]2CC[C@@H]1C2

Angles: C1–C2–O3 122°, C1–C2–C4 116°, O3–C2–C4 121°, C2–C4–C5 110°, C4–C5–C6 129°, C4–C5–C10 124°, C6–C5–C10 107°, C5–C6–C7 108°, C6–C7–C8 106°, C6–C7–C11 100°, C8–C7–C11 100°, C7–C8–C9 103°, C8–C9–C10 103°, C5–C10–C9 106°, C5–C10–C11 100°, C9–C10–C11 100°, C7–C11–C10 94°

25
CC(=O)CC1=C[C@H]2CC[C@@H]1C2
C -0.926 -2.791 0.076
C -1.062 -1.805 1.207
O -2.134 -1.529 1.698
C 0.221 -1.144 1.685
C 0.572 -0.011 0.773
C 1.581 0.077 -0.107
C 1.382 1.345 -0.906
C 0.151 1.087 -1.819
C -1.019 0.999 -0.803
C -0.308 1.207 0.563
C 0.749 2.248 0.166
H -1.903 -3.028 -0.333
H -0.273 -2.390 -0.699
H -0.461 -3.701 0.456
H 0.047 -0.782 2.698
H 1.035 -1.871 1.690
H 2.333 -0.674 -0.302
H 2.257 1.728 -1.424
H 0.008 1.917 -2.512
H 0.270 0.178 -2.406
H -1.553 0.052 -0.849
H -1.744 1.795 -0.971
H -0.977 1.450 1.385
H 1.436 2.482 0.977
H 0.317 3.162 -0.244

## O=C(/C=C/Cl)Cc1ccc(F)cc1

Angles: O1–C2–C3 122°, O1–C2–C6 122°, C3–C2–C6 116°, C2–C3–C4 120°, C3–C4–Cl5 123°, C2–C6–C7 110°, C6–C7–C8 121°, C6–C7–C13 120°, C8–C7–C13 119°, C7–C8–C9 121°, C8–C9–C10 118°, C9–C10–F11 119°, C9–C10–C12 122°, F11–C10–C12 119°, C10–C12–C13 118°, C7–C13–C12 121°

C3=C4 E: C2 and Cl5 on opposite sides

21
O=C(/C=C/Cl)Cc1ccc(F)cc1
O 3.036 -0.146 0.200
C 1.993 0.472 0.247
C 1.426 0.980 1.524
C 2.101 0.803 2.658
Cl 1.539 1.366 4.176
C 1.173 0.757 -0.997
C -0.156 0.047 -0.927
C -1.353 0.753 -0.838
C -2.574 0.090 -0.754
C -2.572 -1.291 -0.758
F -3.743 -1.942 -0.680
C -1.403 -2.029 -0.842
C -0.196 -1.348 -0.924
H 0.472 1.489 1.512
H 3.051 0.290 2.686
H 1.755 0.429 -1.856
H 1.011 1.834 -1.071
H -1.338 1.835 -0.840
H -3.508 0.625 -0.688
H -1.449 -3.108 -0.839
H 0.730 -1.907 -0.985

## O=C(CC(F)(F)F)SCCF

Angles: O1–C2–C3 123°, O1–C2–S8 124°, C3–C2–S8 113°, C2–C3–C4 112°, C3–C4–F5 112°, C3–C4–F6 111°, C3–C4–F7 110°, F5–C4–F6 108°, F5–C4–F7 108°, F6–C4–F7 107°, C2–S8–C9 99°, S8–C9–C10 113°, C9–C10–F11 110°

17
O=C(CC(F)(F)F)SCCF
O -0.214 1.285 0.303
C -0.079 0.107 0.518
C -0.188 -0.490 1.910
C -1.601 -0.421 2.438
F -2.020 0.829 2.604
F -2.461 -1.030 1.613
F -1.682 -1.036 3.624
S 0.267 -1.092 -0.725
C 0.280 0.001 -2.158
C 1.593 0.721 -2.339
F 2.592 -0.197 -2.622
H 0.448 0.082 2.583
H 0.120 -1.534 1.920
H 0.069 -0.626 -3.022
H -0.523 0.725 -2.028
H 1.873 1.264 -1.439
H 1.528 1.412 -3.179

## C/N=C(\C[Si](C)(C)C)P(C)C

Angles: C1–N2–C3 119°, N2–C3–C4 126°, N2–C3–P9 117°, C4–C3–P9 117°, C3–C4–Si5 114°, C4–Si5–C6 110°, C4–Si5–C7 107°, C4–Si5–C8 109°, C6–Si5–C7 110°, C6–Si5–C8 110°, C7–Si5–C8 110°, C3–P9–C10 101°, C3–P9–C11 100°, C10–P9–C11 100°

N2=C3 E: C1 and P9 on opposite sides

31
C/N=C(\C[Si](C)(C)C)P(C)C
C 1.319 2.384 -1.042
N -0.034 2.097 -0.581
C -0.224 1.073 0.160
C 0.823 0.082 0.583
Si 0.853 -1.500 -0.471
C 0.425 -1.102 -2.243
C 2.579 -2.206 -0.360
C -0.372 -2.728 0.217
P -1.966 0.674 0.599
C -2.748 2.310 0.382
C -1.838 0.621 2.436
H 1.971 2.652 -0.208
H 1.769 1.535 -1.562
H 1.282 3.226 -1.728
H 1.815 0.534 0.551
H 0.648 -0.233 1.616
H 0.389 -2.018 -2.835
H -0.552 -0.621 -2.307
H 1.157 -0.438 -2.702
H 3.315 -1.514 -0.770
H 2.655 -3.142 -0.915
H 2.853 -2.411 0.676
H -0.354 -3.654 -0.360
H -0.135 -2.980 1.254
H -1.386 -2.331 0.187
H -2.789 2.551 -0.678
H -3.764 2.257 0.771
H -2.191 3.093 0.893
H -2.848 0.595 2.843
H -1.334 -0.289 2.757
H -1.315 1.488 2.839

## C=C[C@H](OC/C=C/F)C(C)=O

Angles: C1–C2–C3 124°, C2–C3–O4 113°, C2–C3–C9 108°, O4–C3–C9 109°, C3–O4–C5 112°, O4–C5–C6 110°, C5–C6–C7 123°, C6–C7–F8 121°, C3–C9–C10 117°, C3–C9–O11 119°, C10–C9–O11 124°

C3 [C@H]: H15, O4, C9 anticlockwise seen from C2
C6=C7 E: C5 and F8 on opposite sides

22
C=C[C@H](OC/C=C/F)C(C)=O
C 0.637 2.234 0.361
C -0.030 1.900 -0.741
C -0.492 0.497 -1.041
O -0.345 -0.377 0.055
C -1.408 -0.263 0.983
C -1.095 -1.060 2.203
C 0.040 -1.721 2.362
F 0.279 -2.422 3.484
C 0.341 -0.023 -2.212
C 1.503 -0.914 -1.890
O 0.063 0.335 -3.334
H 0.859 1.500 1.122
H 0.968 3.249 0.523
H -0.243 2.630 -1.512
H -1.533 0.515 -1.383
H -2.336 -0.624 0.523
H -1.563 0.786 1.254
H -1.839 -1.086 2.987
H 0.849 -1.769 1.652
H 2.062 -1.117 -2.797
H 1.141 -1.841 -1.448
H 2.140 -0.434 -1.147

## C=C[C@H](S/C=C\[S@](C)=O)c1ccc(Cl)cc1

Angles: C1–C2–C3 123°, C2–C3–S4 111°, C2–C3–C10 113°, S4–C3–C10 106°, C3–S4–C5 100°, S4–C5–C6 124°, C5–C6–S7 123°, C6–S7–C8 96°, C6–S7–O9 107°, C8–S7–O9 107°, C3–C10–C11 120°, C3–C10–C16 121°, C11–C10–C16 119°, C10–C11–C12 121°, C11–C12–C13 119°, C12–C13–Cl14 120°, C12–C13–C15 121°, Cl14–C13–C15 119°, C13–C15–C16 119°, C10–C16–C15 121°

C3 [C@H]: H20, S4, C10 anticlockwise seen from C2
C5=C6 Z: S4 and S7 on the same side

29
C=C[C@H](S/C=C\[S@](C)=O)c1ccc(Cl)cc1
C -2.424 -2.105 -0.628
C -1.297 -1.740 -0.018
C -0.938 -0.316 0.259
S 0.578 0.172 -0.656
C 0.057 -0.137 -2.293
C 0.860 -0.060 -3.359
S 2.600 0.248 -3.221
C 2.505 2.020 -3.520
O 3.236 -0.354 -4.414
C -0.659 -0.056 1.718
C -1.447 0.843 2.431
C -1.219 1.079 3.782
C -0.187 0.406 4.418
Cl 0.107 0.690 6.099
C 0.617 -0.492 3.728
C 0.377 -0.717 2.379
H -3.151 -1.370 -0.951
H -2.653 -3.145 -0.808
H -0.579 -2.486 0.301
H -1.745 0.338 -0.072
H -0.992 -0.373 -2.417
H 0.512 -0.237 -4.369
H 3.524 2.399 -3.504
H 1.915 2.478 -2.728
H 2.054 2.185 -4.496
H -2.251 1.366 1.930
H -1.832 1.775 4.336
H 1.418 -1.001 4.241
H 1.010 -1.409 1.837

## OCC[C@H]1CC[C@@H]1c1ccncc1

Angles: O1–C2–C3 113°, C2–C3–C4 112°, C3–C4–C5 121°, C3–C4–C7 119°, C5–C4–C7 88°, C4–C5–C6 88°, C5–C6–C7 88°, C4–C7–C6 87°, C4–C7–C8 119°, C6–C7–C8 120°, C7–C8–C9 122°, C7–C8–C13 122°, C9–C8–C13 117°, C8–C9–C10 119°, C9–C10–N11 124°, C10–N11–C12 116°, N11–C12–C13 124°, C8–C13–C12 120°

28
OCC[C@H]1CC[C@@H]1c1ccncc1
O 1.425 1.693 -1.541
C 0.023 1.909 -1.602
C -0.574 2.293 -0.256
C -0.309 1.255 0.811
C -1.089 1.277 2.142
C -1.075 -0.266 2.115
C -0.831 -0.191 0.586
C 0.055 -1.187 -0.089
C 1.362 -1.416 0.345
C 2.158 -2.330 -0.334
N 1.751 -3.025 -1.402
C 0.500 -2.805 -1.812
C -0.370 -1.911 -1.200
H 1.579 0.805 -1.211
H -0.128 2.714 -2.319
H -0.480 1.020 -1.995
H -1.654 2.420 -0.382
H -0.167 3.257 0.059
H 0.761 1.208 1.026
H -2.097 1.663 1.990
H -0.636 1.781 2.992
H -0.196 -0.661 2.624
H -1.958 -0.802 2.454
H -1.793 -0.145 0.067
H 1.764 -0.895 1.204
H 3.173 -2.514 -0.008
H 0.179 -3.371 -2.677
H -1.371 -1.779 -1.589